Computed positions (Å) and forces (kJ/mol/Å, ±0.9), distorted molecules. Atoms in the order of the SMILES, hydrogens last

# CC(=O)C/C=C/C=C/C=C\[N+](=O)[O-]

Energy above the relaxed shape: 493.5 kJ/mol

24
positions, forces
C 4.030 -1.491 2.523 -22.2 -233.5 332.0
C 3.083 -0.400 2.252 243.9 -837.6 -932.4
O 2.787 0.425 2.908 -316.4 840.0 663.7
C 2.453 -0.624 0.578 589.2 590.8 284.8
C 1.412 0.307 0.487 115.7 491.2 79.4
C 0.318 0.000 -0.121 -141.5 -358.7 -129.1
C -0.711 0.915 -0.396 -206.6 -676.2 -229.4
C -1.800 0.436 -1.035 -277.3 457.8 -22.6
C -2.943 1.405 -1.369 -192.7 -364.1 -118.8
C -4.276 1.209 -1.940 651.1 37.3 183.8
N -4.619 -0.035 -2.456 -728.0 378.7 -62.7
O -5.899 -0.005 -2.919 378.5 -64.5 67.8
O -3.978 -0.963 -2.238 250.2 -445.9 -4.6
H 3.475 -2.479 2.682 31.6 123.4 -61.9
H 4.487 -1.388 3.546 -10.6 31.6 -97.2
H 4.778 -1.689 1.806 61.1 14.5 -94.2
H 2.382 -1.591 0.536 -126.6 -509.6 -72.7
H 3.367 -0.269 -0.081 -145.6 -73.8 123.3
H 1.608 1.583 0.813 -42.6 -404.8 -78.1
H 0.278 -1.177 -0.459 -49.5 304.5 63.6
H -0.605 1.844 -0.213 70.1 614.9 142.7
H -2.036 -0.501 -1.316 19.0 -312.0 -51.4
H -2.669 2.329 -1.026 -6.7 257.2 51.4
H -4.857 2.018 -2.179 -144.3 138.5 -37.2

# CC[C@@H](CCl)C(=O)O

Energy above the relaxed shape: 88.1 kJ/mol

17
positions, forces
C 1.591 -1.291 0.414 173.0 406.1 387.2
C 1.063 0.201 0.381 63.7 -68.0 54.8
C -0.465 0.223 0.282 64.8 257.2 125.2
C -0.928 1.766 0.291 -23.5 -356.8 43.8
Cl -2.664 1.785 0.298 -120.8 25.8 9.7
C -0.814 -0.351 -1.026 -247.0 -309.8 292.9
O -0.656 0.057 -2.100 88.8 147.6 -294.5
O -1.483 -1.553 -0.779 5.4 -7.1 -216.1
H 2.670 -1.244 0.566 17.8 11.5 -24.1
H 1.284 -1.794 1.317 -80.1 -38.6 -16.2
H 1.447 -1.721 -0.456 -110.6 -251.4 -377.4
H 1.393 0.711 1.307 -27.9 -24.5 -37.7
H 1.489 0.795 -0.458 -17.7 -60.6 34.7
H -0.927 -0.306 1.151 26.7 33.3 -96.3
H -0.634 2.199 -0.599 85.4 101.3 -153.4
H -0.582 2.239 1.159 56.6 68.6 97.7
H -1.727 -1.917 -1.691 45.4 65.6 169.6

# CP(C)(=O)CCCCN

Energy above the relaxed shape: 973.5 kJ/mol

25
positions, forces
C -0.815 2.982 0.857 -736.8 -368.8 603.6
P -0.657 1.444 0.176 -359.8 -1061.6 629.0
C -0.562 1.625 -1.425 292.8 -162.6 -544.4
O -1.917 0.372 0.501 385.3 401.4 -81.5
C 1.040 0.665 0.860 -296.4 125.1 30.8
C 1.674 -0.520 0.262 -1251.1 -206.9 -542.6
C 0.520 -1.961 0.624 859.5 905.8 1537.8
C 0.189 -2.732 -0.318 -16.5 -369.9 -1039.4
N -0.699 -1.890 -1.098 -236.3 -260.6 -528.1
H 0.007 3.400 0.608 467.9 435.4 -138.2
H -1.922 3.124 0.534 203.9 109.6 42.6
H -0.919 2.663 2.153 49.1 133.5 -379.3
H -0.370 0.575 -1.973 -58.2 231.5 124.4
H -1.465 2.078 -1.692 -128.2 59.9 -97.6
H 0.290 2.301 -1.589 -20.4 -5.3 -64.7
H 1.483 1.546 0.570 234.0 209.6 -28.8
H 0.957 0.709 1.976 2.2 -36.2 -88.8
H 2.566 -0.643 0.434 873.1 -169.0 229.1
H 1.495 -0.680 -0.942 58.5 118.1 263.3
H -0.249 -1.549 1.479 137.1 -91.6 -271.7
H 1.489 -2.384 1.561 -272.5 18.1 -249.9
H 1.056 -3.121 -1.038 -143.6 94.2 142.1
H -0.294 -3.543 -0.035 -196.8 -394.2 149.8
H -1.129 -2.656 -1.954 116.3 302.5 294.1
H -1.517 -1.552 -0.577 36.9 -18.3 8.4

# CP(C)c1ccc(CC(=O)O)cc1

Energy above the relaxed shape: 576.0 kJ/mol

26
positions, forces
C 0.789 0.910 3.448 -319.5 -193.5 244.5
P 1.674 1.279 2.018 177.4 104.6 -156.0
C 0.840 2.785 1.529 1356.6 237.7 85.2
C 0.838 0.304 0.772 48.0 24.0 13.7
C 1.452 -0.521 -0.144 728.4 -132.7 212.1
C 1.047 -1.511 -0.928 -1060.1 662.3 420.7
C -0.475 -1.466 -1.136 431.1 130.4 235.0
C -1.099 -2.316 -2.134 -413.8 27.2 85.0
C -1.648 -1.333 -3.229 216.1 -169.3 -24.0
O -2.719 -0.805 -3.238 91.1 -7.5 -51.4
O -0.566 -1.174 -4.225 -286.5 -16.2 200.5
C -1.065 -0.525 -0.336 -381.2 188.2 166.5
C -0.474 0.417 0.654 -41.4 -484.0 -450.8
H 1.048 -0.167 3.736 -60.9 131.4 -17.7
H 1.043 1.540 4.302 34.0 1.9 -19.1
H -0.388 1.033 3.363 216.3 -51.5 5.0
H -0.021 3.025 1.625 -1064.9 205.6 74.2
H 1.382 3.187 0.645 -96.2 -44.9 9.8
H 1.399 3.780 2.346 -142.1 -273.1 -178.4
H 2.619 -0.622 0.085 -203.7 57.6 -66.3
H 1.440 -2.085 -1.496 579.1 -661.9 -622.3
H -0.432 -3.042 -2.470 100.1 -88.3 -100.2
H -1.990 -2.896 -1.599 143.7 124.6 -141.6
H -1.066 -0.684 -4.879 24.5 48.2 -68.3
H -2.221 -0.424 -0.303 180.2 -38.0 -57.0
H -1.021 1.021 1.219 -256.4 216.8 200.7

# OC/C=C/C=C\C=C/C(F)(F)F

Energy above the relaxed shape: 406.5 kJ/mol

21
positions, forces
O 0.642 3.242 2.018 -658.0 187.6 57.7
C -0.168 3.776 0.839 -519.8 -54.5 494.6
C -0.732 2.713 -0.073 235.6 -315.3 -68.2
C -0.329 1.336 0.035 34.0 139.2 71.4
C -0.564 0.288 -1.027 -99.4 354.8 181.6
C -0.309 -1.009 -0.922 -226.5 24.9 -427.9
C 0.316 -1.679 0.111 -101.3 1059.2 221.3
C 0.525 -2.853 0.274 619.9 -1042.2 536.0
C 0.433 -4.049 -0.546 -154.4 71.4 -232.0
F 1.560 -4.676 -0.844 -4.9 -21.1 94.1
F -0.437 -4.889 0.078 76.2 11.8 -127.7
F -0.016 -3.645 -1.821 -38.1 -122.3 142.9
H 1.333 3.158 1.512 679.5 -133.0 -309.3
H -1.232 4.249 1.530 280.9 -114.2 -206.0
H 0.209 4.670 0.421 86.0 50.6 -63.8
H -1.200 3.003 -1.045 25.7 -1.1 103.2
H 0.255 0.972 0.992 -123.5 113.4 -191.5
H -1.168 0.692 -1.856 52.9 -49.4 17.5
H -0.760 -1.463 -1.850 98.9 -50.8 132.4
H 0.550 -0.927 1.013 -19.6 -187.4 -193.7
H 1.282 -3.172 1.246 -244.3 78.1 -232.4

# COC(CSC)(OC)[N+](=O)[O-]

Energy above the relaxed shape: 936.9 kJ/mol

22
positions, forces
C -1.285 -1.254 -1.481 -66.4 265.8 -831.7
O -0.191 -1.178 -0.702 -877.1 -1442.7 -262.9
C 0.213 -0.197 -0.348 905.8 1592.5 708.7
C -0.365 1.240 -0.345 -1.8 0.4 -386.5
S -1.967 1.289 0.492 186.2 146.9 178.0
C -1.064 1.750 2.237 -1426.4 -47.1 -133.7
O 0.895 -0.322 0.886 -262.0 308.7 49.9
C 1.486 -1.483 1.027 -469.4 -420.2 998.4
N 1.550 -0.035 -1.246 257.5 438.7 -163.9
O 2.357 0.993 -1.297 -234.8 -250.6 81.9
O 1.635 -0.942 -2.004 104.6 -164.4 -153.9
H -0.537 -0.861 -2.683 -246.6 -80.6 223.2
H -1.591 -2.166 -1.938 42.3 -131.2 107.0
H -2.213 -0.545 -1.647 221.2 -74.8 183.3
H -0.579 1.458 -1.466 -19.6 -59.5 138.7
H 0.497 2.017 -0.324 -144.1 -130.9 130.8
H -1.978 1.960 2.893 110.1 -35.2 -66.8
H -0.813 0.918 2.389 498.9 -1082.3 261.0
H -0.665 2.523 2.145 703.4 1085.1 -166.1
H 0.820 -2.466 1.167 83.5 199.2 -102.3
H 2.196 -1.614 0.462 693.9 -170.4 -596.5
H 1.939 -1.535 2.122 -59.2 52.9 -196.6

# CC#C[C@@H]1CC[C@@H](OC)C1

Energy above the relaxed shape: 473.5 kJ/mol

24
positions, forces
C -2.151 -3.709 -1.727 -14.5 242.1 515.0
C -1.678 -2.384 -1.189 290.2 323.9 172.7
C -1.030 -1.347 -0.829 -438.1 -684.1 -254.4
C -0.499 -0.174 -0.391 -176.2 585.3 301.3
C -0.048 0.892 -1.439 41.7 -457.1 -473.3
C 0.884 1.790 -0.817 125.9 467.9 66.1
C 1.130 1.207 0.522 301.2 39.6 514.3
O 0.503 2.083 1.673 83.0 -58.9 -121.8
C 1.053 1.838 3.081 -233.0 -604.4 -567.7
C 0.595 -0.233 0.652 403.0 113.4 -642.8
H -3.177 -3.764 -1.469 -87.0 -71.3 22.7
H -1.528 -4.481 -1.397 54.4 -118.6 49.9
H -2.049 -3.508 -2.659 35.8 21.2 -625.5
H -1.306 0.559 0.201 104.5 -206.8 -110.1
H 0.590 0.136 -2.295 -160.4 213.7 196.9
H -0.857 1.365 -2.040 42.9 -58.4 62.8
H 1.832 2.158 -1.439 -183.3 -127.2 136.0
H 0.392 2.813 -0.545 54.9 -151.3 -57.9
H 2.253 1.208 0.813 -155.1 7.0 -48.3
H 2.065 2.013 2.962 190.0 56.9 86.1
H 0.357 2.409 3.554 -103.7 139.9 221.5
H 0.791 0.550 3.093 106.4 367.1 116.8
H 1.509 -0.832 0.052 -204.5 83.6 182.8
H 0.489 -0.546 1.605 -78.1 -123.4 257.2

# ClC[C@@H]1C[C@@H]1/C=C\Br

Energy above the relaxed shape: 512.5 kJ/mol

16
positions, forces
Cl 0.075 1.402 2.367 516.1 1473.0 464.6
C -0.428 0.126 1.979 -378.2 -1701.8 -728.2
C -1.225 -0.002 0.580 221.7 266.4 122.1
C -1.114 -1.110 -0.315 -314.5 -581.4 -14.5
C -0.365 -0.018 -0.869 -317.3 365.2 -12.1
C 1.033 0.088 -0.781 -131.5 -486.9 531.9
C 1.844 0.569 -1.577 727.2 421.9 -496.1
Br 1.367 1.825 -2.924 -51.3 9.8 -49.3
H -1.098 -0.469 2.537 -108.4 11.9 171.9
H 0.403 -0.703 1.912 -94.0 118.8 -17.2
H -1.977 0.784 0.652 -36.1 -61.0 -73.9
H -2.247 -1.442 -0.903 363.6 65.2 162.2
H -0.475 -2.085 0.175 -185.6 256.7 -164.9
H -0.927 0.714 -1.589 127.1 -170.4 113.4
H 1.516 -0.576 0.029 -72.8 96.8 -109.9
H 3.023 0.645 -1.653 -266.0 -84.5 99.9